## Calculated enthalpies of isomers (isolated molecules, 298.15 K)

### C12H15NO3 (±1.1 kJ/mol)

isomer	enthalpy above the lowest of these (kJ/mol)
CO/C(Cc1ccc(OC)cc1)=N/CC=O	0.0
CO/C(Cc1ccc(OC)cc1)=N\CC=O	11.0

### C10H10ClNO2 (±1 kJ/mol)

isomer	enthalpy above the lowest of these (kJ/mol)
O=[N+]([O-])c1ccc(C/C=C/CCl)cc1	0.0
O=[N+]([O-])c1ccc(C/C=C\CCl)cc1	4.5

### C12H11NO3S (±3 kJ/mol)

isomer	enthalpy above the lowest of these (kJ/mol)
N#Cc1ccc(CSC(=O)CCC(=O)O)cc1	0.0
CS(=O)(=O)c1ccc2cccc(C(N)=O)c2c1	10.8
CC(=O)OCC(=O)SCc1ccc(C#N)cc1	47.6
CC(=O)c1ccc(S(=O)(=O)c2ccccc2)[nH]1	108.1
CC(=O)CSc1cc(C#N)cc(C(=O)CO)c1	113.3
O=S(=O)(OCc1ccncc1)c1ccccc1	117.9

### C9H17BN4O4 (±1.2 kJ/mol)

isomer	enthalpy above the lowest of these (kJ/mol)
CN[C@H](B(O)O)c1cncc([C@](N)(O)OCN)c1	0.0
CN[C@H](B(O)O)c1cncc([C@@](N)(O)OCN)c1	0.7